A relaxed molecule: computed positions (Å); atoms in the order of the SMILES, hydrogens last

C1: at (-2.639, 0.274, -0.056)
O2: at (-1.921, 1.420, 0.462)
S3: at (-0.964, 2.154, -0.531)
O4: at (-1.565, 2.267, -1.803)
O5: at (-0.465, 3.266, 0.184)
O6: at (0.197, 1.103, -0.721)
C7: at (1.058, 0.918, 0.415)
O8: at (1.850, -0.196, 0.131)
C9: at (1.241, -1.403, 0.319)
C10: at (2.167, -2.517, -0.044)
O11: at (0.116, -1.509, 0.722)
H12: at (-1.937, -0.525, -0.272)
H13: at (-3.195, 0.567, -0.941)
H14: at (-3.308, -0.017, 0.744)
H15: at (1.720, 1.771, 0.503)
H16: at (0.453, 0.761, 1.305)
H17: at (1.681, -3.467, 0.148)
H18: at (3.085, -2.435, 0.533)
H19: at (2.430, -2.435, -1.097)

Bonds of each atom but hydrogen, with their lengths:
C1: O2 1.448, H12 1.085, H13 1.085, H14 1.083
O2: C1 1.448, S3 1.562
S3: O2 1.562, O4 1.411, O5 1.413, O6 1.578
O4: S3 1.411
O5: S3 1.413
O6: S3 1.578, C7 1.437
C7: O6 1.437, O8 1.396, H15 1.083, H16 1.088
O8: C7 1.396, C9 1.365
C9: O8 1.365, C10 1.493, O11 1.200
C10: C9 1.493, H17 1.084, H18 1.087, H19 1.088
O11: C9 1.200

Double bonds: S3=O4, S3=O5, C9=O11

SMILES: COS(=O)(=O)OCOC(C)=O